## Bond dissociation enthalpies of C=CCNC=Cc1ccco1, calculated (gas phase, 298.15 K, from a machine-learned potential, ±2 kJ/mol)

bond	radicals formed	bond dissociation enthalpy (kJ/mol)
C-C	[CH]=C + [CH2]NC=Cc1ccco1	379.7
C-N	[CH2]C=C + [NH]C=Cc1ccco1	211.6
C-N	C=CC[NH] + [CH]=Cc1ccco1	433.9
C-C	[CH]=CNCC=C + [c]1ccco1	541.9
C-H	[CH]=CCNC=Cc1ccco1 + [H]	467.8
C-H	C=[C]CNC=Cc1ccco1 + [H]	451.7
C-H	C=C[CH]NC=Cc1ccco1 + [H]	317.7
N-H	C=CC[N]C=Cc1ccco1 + [H]	334.2
C-H	C=CCN[C]=Cc1ccco1 + [H]	451.5
C-H	C=CCNC=[C]c1ccco1 + [H]	453.2
C-H	C=CCNC=Cc1[c]cco1 + [H]	502.8
C-H	C=CCNC=Cc1c[c]co1 + [H]	500.8
C-H	C=CCNC=Cc1cc[c]o1 + [H]	501.7